**Torsional energies (computed, isolated molecules, the rest relaxed at each angle, atoms numbered as in the SMILES, hydrogens last, ±0.1 kcal/mol)**

**Cc1cccc([N+](=O)[O-])c1**

C5-C6-N7-O8 angle (degrees): relative energy (kcal/mol)
-150: 0.8
-120: 3.5
-90: 5.3
-60: 3.5
-30: 0.8
0: 0.0
30: 0.8
60: 3.5
90: 5.3
120: 3.5
150: 0.8
180: 0.0

**C[C@@H](O)C1CCC1**

C1-C2-C4-C5 angle (degrees): relative energy (kcal/mol)
-150: 2.8
-120: 5.0
-90: 2.0
-60: 0.5
-30: 3.2
0: 5.3
30: 2.8
60: 1.8
90: 3.3
120: 4.9
150: 1.5
180: 0.0